# Bonds broken and formed (computed, isolated molecules, 298.15 K, bond dissociation enthalpies in kJ/mol, from a machine-learned potential, ±2 kJ/mol)

NC(=O)CC#CCF + CCl (chloromethane) -> C (methane) + NC(=O)CC#CC(F)Cl: ΔH -14 kJ/mol
  broken: H-C in NC(=O)CC#CCF 373, C-Cl in CCl (chloromethane) 350
  formed: H-C in C (methane) 438, C-Cl in NC(=O)CC#CC(F)Cl 299

CC(O)c1ccc(C(F)(F)F)cc1 + ClCl (chlorine) -> OC(CCl)c1ccc(C(F)(F)F)cc1 + Cl (hydrogen chloride): ΔH -121 kJ/mol
  broken: C-H in CC(O)c1ccc(C(F)(F)F)cc1 431, Cl-Cl in ClCl (chlorine) 242
  formed: C-Cl in OC(CCl)c1ccc(C(F)(F)F)cc1 363, H-Cl in Cl (hydrogen chloride) 431

C=CCCN(C)C(=O)CP(C)C + C (methane) -> CN(C)C(=O)CP(C)C + C=CCC (1-butene): ΔH 23 kJ/mol
  broken: N-C in C=CCCN(C)C(=O)CP(C)C 378, C-H in C (methane) 438
  formed: N-C in CN(C)C(=O)CP(C)C 368, C-H in C=CCC (1-butene) 425